**Conformers of C=C[C@@H](CC(=O)O)N/C=C\C(F)(F)F, calculated (isolated molecules, atoms numbered as in the SMILES, hydrogens last, machine-learned potential, ±0.4 kJ/mol)**

| conformer | shape | energy above the lowest (kJ/mol) |
| --- | --- | --- |
| 1 | C1-C2-C3-C4 -125°; C2-C3-C4-C5 -167°; C3-C4-C5-O6 34°; C4-C5-O7-H21 -178°; C2-C3-N8-C9 86° | 0.0 |
| 2 | C1-C2-C3-C4 -132°; C2-C3-C4-C5 -169°; C3-C4-C5-O6 29°; C4-C5-O7-H21 -178°; C2-C3-N8-C9 138° | 0.9 |
| 3 | C1-C2-C3-C4 11°; C2-C3-C4-C5 64°; C3-C4-C5-O6 24°; C4-C5-O7-H21 -177°; C2-C3-N8-C9 151°; hydrogen bond N8-H···O6 2.24 Å | 4.8 |
| 4 | C1-C2-C3-C4 -4°; C2-C3-C4-C5 -66°; C3-C4-C5-O6 129°; C4-C5-O7-H21 -180°; C2-C3-N8-C9 159° | 6.0 |